Computed vibrations (gas phase, harmonic):

C[S@@](=O)CNC(=O)C(N)N, C4H11N3O2S

Frequencies (harmonic, cm-1): 44, 55, 61, 94, 188, 225, 241, 281, 283, 304, 339, 358, 360, 464, 481, 546, 604, 654, 695, 700, 772, 826, 878, 898, 943, 952, 1007, 1048, 1103, 1116, 1155, 1194, 1234, 1256, 1274, 1315, 1338, 1371, 1442, 1444, 1452, 1475, 1560, 1637, 1668, 1744, 2995, 3050, 3073, 3145, 3158, 3162, 3500, 3505, 3574, 3596, 3601
Zero-point energy: 4.677 eV
Entropy at 298.15 K (vibrations below 60 cm^-1 counted as 60): 449.2 J/(mol K)
Rotational constants (GHz): 1.999, 0.669, 0.620

O=C1[C@@H](S)CC[C@@H]1C1CC1, C8H12OS

Frequencies (harmonic, cm-1): 26, 64, 128, 154, 191, 240, 259, 307, 334, 387, 456, 536, 560, 704, 708, 778, 830, 850, 863, 893, 908, 933, 958, 983, 997, 1030, 1054, 1074, 1126, 1130, 1141, 1155, 1176, 1200, 1227, 1233, 1244, 1279, 1291, 1315, 1340, 1350, 1435, 1476, 1499, 1509, 1520, 1800, 2685, 3000, 3027, 3041, 3053, 3116, 3123, 3144, 3151, 3155, 3232, 3246
Zero-point energy: 4.998 eV
Entropy at 298.15 K (vibrations below 60 cm^-1 counted as 60): 417.3 J/(mol K)
Rotational constants (GHz): 2.537, 0.669, 0.556